Geometry and vibrations of C#C/C=C/C=C\C=C\CF, C9H9F (calculated, isolated molecules, Å, at the energy minimum)

19
C#C/C=C/C=C\C=C\CF
C 0.1782 -1.9952 -3.3988
C -0.0222 -1.8304 -4.5790
C 0.2443 -1.2612 -1.0762
C 0.4212 -2.2118 -2.0162
F -1.7188 3.2656 2.8852
H 0.0763 1.2729 3.2212
H 0.6033 -0.9282 2.3315
H 0.7667 -3.1964 -1.7245
H -0.1008 -0.2853 -1.3902
C -0.1811 1.6054 2.2218
H -0.2016 -1.6771 -5.6138
C 0.3624 -0.6091 1.3244
C -0.6101 3.0207 2.0788
C -0.0894 0.7597 1.1854
H -0.8883 3.2473 1.0503
H 0.1704 3.7101 2.4020
C 0.5043 -1.5046 0.3228
H -0.3634 1.1179 0.2001
H 0.8487 -2.5005 0.5752

Vibrational wavenumbers, cm⁻¹: 42, 66, 97, 116, 149, 164, 200, 266, 313, 373, 443, 458, 523, 549, 616, 654, 665, 773, 850, 869, 955, 978, 988, 1014, 1025, 1033, 1061, 1135, 1188, 1243, 1263, 1288, 1309, 1319, 1352, 1406, 1454, 1515, 1614, 1661, 1698, 2153, 3053, 3108, 3153, 3160, 3163, 3166, 3173, 3192, 3462
Zero-point energy: 93.6 kcal/mol
Entropy at 298.15 K (vibrations below 60 cm^-1 counted as 60): 434.6 J/(mol K)
Rotational constants (GHz): 3.173, 0.378, 0.344